# Heats of reaction, computed (isolated molecules, 298.15 K, machine-learned potential, ±0.7 kcal/mol)

reaction	type	ΔH (kcal/mol)
COC(O)C[Si](C)(C)C + C -> COC(C)O + C[Si](C)(C)C	exchange of groups with methane	1.2
COC(O)C[Si](C)(C)C -> COC(=O)C[Si](C)(C)C + [H][H]	loss of hydrogen from the alcohol	-0.8
COC(O)C[Si](C)(C)C + ClCl -> COC(O)C(Cl)[Si](C)(C)C + Cl	chlorination of a saturated carbon	-29.0
COC(O)C[Si](C)(C)C -> COC=C[Si](C)(C)C + O	loss of water	14.2
COC(=O)CC(=O)CC(O)Oc1ccccc1 + O[N+](=O)[O-] -> COC(=O)CC(=O)CC(O)Oc1cccc([N+](=O)[O-])c1 + O	nitration of the aromatic ring with nitric acid	-30.5
COC(=O)CC(=O)CC(O)Oc1ccccc1 + ClCl -> O=C(CC(=O)OCCl)CC(O)Oc1ccccc1 + Cl	chlorination of a saturated carbon	-26.8
COC(=O)CC(=O)CC(O)Oc1ccccc1 + ClCl -> COC(=O)CC(=O)CC(O)Oc1cccc(Cl)c1 + Cl	chlorination of the aromatic ring	-28.8
COC(=O)CC(=O)CC(O)Oc1ccccc1 -> COC(=O)CC(=O)CC(=O)Oc1ccccc1 + [H][H]	loss of hydrogen from the alcohol	7.0
CS(=O)(=O)C1CCCCC1Cl + O -> CS(=O)(=O)C1CCCCC1O + Cl	exchange of chlorine for hydroxyl	2.1
CS(=O)(=O)C1CCCCC1Cl -> CS(=O)(=O)C1C=CCCC1 + Cl	loss of hydrogen chloride	13.9
CS(=O)(=O)C1CCCCC1Cl + ClCl -> CS(=O)(=O)C1C(Cl)CCCC1Cl + Cl	chlorination of a saturated carbon	-26.9
CS(=O)(=O)C1CCCCC1Cl + ClCl -> CS(=O)(=O)C1CC(Cl)CCC1Cl + Cl	chlorination of a saturated carbon	-31.1
CSCCC(C)C(C)(C)C + C -> CC(C)(C)C + CCCCSC	exchange of groups with methane	0.8
CSCCC(C)C(C)(C)C + ClCl -> CSC(Cl)CC(C)C(C)(C)C + Cl	chlorination of a saturated carbon	-30.5
CSCCC(C)C(C)(C)C + OO -> CC(CCS(C)=O)C(C)(C)C + O	oxidation of the sulfur atom with hydrogen peroxide	-52.5
CSCCC(C)C(C)(C)C + C -> CC + CSCCC(C)C(C)C	exchange of groups with methane	4.0